Computed enthalpies of isomers of C12H21ClN6O2 (isolated molecules, 298.15 K, machine-learned potential, ±1.3 kJ/mol)

isomer,relative enthalpy (kJ/mol)
CO[C@@H]1CCC[C@@H](NCc2nc(NC(C)=O)n[nH]2)[C@H](Cl)N1,0.0
CO[C@@H]1CCC[C@H](NCc2nc(NC(C)=O)n[nH]2)[C@@H](Cl)N1,0.2
CO[C@@H]1CCC[C@H](NCc2nc(NC(C)=O)n[nH]2)[C@H](Cl)N1,11.2
CO[C@@H]1CCC[C@@H](NCc2nc(NC(C)=O)n[nH]2)[C@@H](Cl)N1,18.7